Interaction energies of CC1CCCC1 and CNC(C)=O (N-methylacetamide), C···C (computed, gas phase, molecules kept rigid in the shapes that they have in contact, zero with the same shapes far apart, ±0.4 kJ/mol):

distance (Å)  energy (kJ/mol)
3.16          -7.1
3.36          -14.6
3.56          -16.3
3.76          -15.3
3.96          -13.4
4.26          -10.2
4.56          -7.5
5.06          -4.4
5.56          -2.7
6.56          -1.1
7.56          -0.5
9.56          -0.2